Enthalpies of isomers, calculated (isolated molecules, 298.15 K)

C14H18N4O5 (±1.4 kJ/mol):

isomer: ΔH relative to the lowest isomer listed (kJ/mol)
C=C/C(=N/O)[C@@H]1N[C@@H](C(N)=O)[C@@H]([C@@H](O)/C=C/c2ncco2)CO1: 0
C=C/C(=N/O)[C@@H]1N[C@@H](C(N)=O)[C@H]([C@H](O)/C=C\c2ncco2)CO1: 3
C=C/C(=N/O)[C@@H]1N[C@@H](C(N)=O)[C@H]([C@@H](O)/C=C/c2ncco2)CO1: 14
C=C/C(=N/O)[C@@H]1N[C@@H](C(N)=O)[C@H]([C@@H](O)/C=C\c2ncco2)CO1: 15

C7H15O4PS (±1 kJ/mol):

COP(=O)(OC)OC/C=C/CSC: 0
COP(=O)(OC)OC/C=C\CSC: 7

C5H7NO3S (±0.8 kJ/mol):

CC(=O)O[C@@H]1C(=O)N[C@@H]1S: 0
CC(=O)O[C@@H]1C(=O)N[C@H]1S: 3

C9H14O2 (±0.9 kJ/mol):

CC(=O)C/C=C(/C)CC(C)=O: 0
CC(=O)C/C=C(\C)CC(C)=O: 8

C8H13BrO2 (±2 kJ/mol):

COC(=O)[C@@H]1CCC[C@@H](Br)C1: 0
COC(=O)[C@@H]1CCCC[C@H]1Br: 1
CC(C)(C)[C@@H]1C[C@@H](Br)C(=O)O1: 8
O=C(O)CCC[C@@H](Br)C1CC1: 69
C=C(C)C[C@@H](C)OC(=O)CBr: 78

C13H11F4NOS2 (±1.3 kJ/mol):

C[C@@H](c1cc(OC(F)(F)F)cc2sncc12)[C@@H]1CS[C@@H]1F: 0
C[C@@H](c1cc(OC(F)(F)F)cc2sncc12)[C@H]1CS[C@H]1F: 0
C[C@@H](c1cc(OC(F)(F)F)cc2sncc12)[C@@H]1CS[C@H]1F: 2
C[C@@H](c1cc(OC(F)(F)F)cc2sncc12)[C@H]1CS[C@@H]1F: 2

C10H17NO (±0.9 kJ/mol):

C=CCC/N=C(\CC(=C)C)OC: 0
C=CCC/N=C(/CC(=C)C)OC: 19

C9H11F3O2 (±1 kJ/mol):

C=C[C@@H](O/C=C/C(=C)C)OC(F)(F)F: 0
C=C[C@@H](O/C=C\C(=C)C)OC(F)(F)F: 6